Distorted molecules: calculated positions (Å), displacements from the relaxed shape (Å), forces (kcal/mol/Å, ±0.2) and work on the way back, half of force times distance (kcal/mol); atoms in the order of the SMILES, hydrogens last

# C/N=C(\CO)CCCO

atom x y z dx dy dz Fx Fy Fz work
C1 1.913 0.672 -2.174 0.054 0.076 0.047 -26.2 -119.4 -55.0 6.5
N2 1.632 -0.308 -1.010 0.040 -0.073 0.046 -5.9 44.7 -39.3 2.7
C3 0.390 -0.486 -0.728 0.012 -0.023 0.016 14.6 17.2 -15.5 0.2
C4 -0.768 0.093 -1.521 0.033 0.020 0.015 -38.6 -24.9 13.7 0.8
O5 -2.107 -0.031 -0.861 -0.058 0.039 0.036 57.3 23.4 4.2 1.1
C6 0.121 -1.357 0.426 -0.008 -0.021 -0.038 14.7 10.2 38.5 0.9
C7 0.376 -0.551 1.813 0.010 0.068 0.014 -39.4 -98.3 -16.9 3.7
C8 -0.797 0.251 2.195 -0.014 0.015 -0.086 -26.0 -40.3 121.8 5.4
O9 -1.058 1.273 1.375 -0.020 -0.007 0.044 67.6 -58.4 -132.1 3.4
H10 1.552 1.635 -2.117 0.029 0.011 -0.055 -17.8 46.4 14.8 0.4
H11 2.942 0.614 -2.426 0.012 -0.001 -0.025 23.6 7.4 9.5 0.0
H12 1.464 0.205 -3.250 0.097 -0.015 -0.129 15.0 25.5 64.1 3.6
H13 -0.597 1.088 -1.878 0.012 -0.032 -0.092 2.5 17.5 5.8 0.5
H14 -0.862 -0.496 -2.422 0.001 -0.023 0.057 -0.8 -8.3 -6.8 0.1
H15 -1.938 0.512 -0.049 0.051 0.045 0.048 -13.2 -12.9 -18.4 1.1
H16 -0.882 -1.771 0.337 -0.002 -0.023 -0.095 1.7 -1.6 11.2 0.5
H17 0.891 -2.124 0.430 0.053 0.035 0.035 -4.4 -5.6 -3.8 0.3
H18 1.269 -0.038 1.779 -0.001 -0.024 0.058 39.5 35.9 -13.1 0.8
H19 0.604 -1.352 2.597 0.061 0.017 0.025 -18.6 22.7 -18.9 0.6
H20 -0.569 0.671 3.231 -0.034 -0.003 -0.017 -3.4 -8.5 -20.7 -0.2
H21 -1.765 -0.366 2.425 -0.083 0.011 0.025 38.7 11.3 -18.3 1.8
H22 -1.491 1.881 1.808 0.073 -0.076 0.050 -81.0 116.1 75.4 5.5

Sum of the work: 39.6 kcal/mol. Energy above the relaxed shape: 40.3 kcal/mol

# N#Cc1ccc(N2C[C@@H]2c2ccc(F)cc2)cc1

atom x y z dx dy dz Fx Fy Fz work
N1 4.293 1.682 4.990 -0.001 -0.011 0.015 3.5 2.3 1.2 0.0
C2 3.697 1.460 4.023 0.026 0.004 -0.005 -2.2 -3.9 4.5 0.0
C3 2.905 1.137 2.883 0.006 -0.023 0.025 22.9 8.5 -31.0 0.4
C4 1.583 0.838 2.997 0.040 -0.008 0.023 -42.4 -9.1 -46.9 1.4
C5 0.789 0.573 1.812 -0.010 0.014 -0.030 42.3 8.6 53.7 1.0
C6 1.390 0.596 0.580 -0.010 0.015 -0.001 -9.6 -13.2 -18.6 0.0
N7 0.674 0.338 -0.593 0.051 -0.027 -0.026 -40.0 34.6 28.5 1.9
C8 1.037 -0.596 -1.553 -0.007 0.036 -0.016 17.9 -32.4 -13.0 0.5
C9 -0.162 -0.858 -0.685 -0.008 0.003 -0.014 9.5 -2.5 10.5 0.1
C10 -1.559 -0.779 -1.178 -0.019 -0.013 0.015 17.6 34.0 -9.3 0.5
C11 -2.015 0.373 -1.868 -0.033 -0.005 -0.013 48.1 6.7 16.3 0.9
C12 -3.252 0.469 -2.365 0.020 0.024 0.000 -46.1 -72.5 10.4 1.3
C13 -4.110 -0.688 -2.205 -0.001 -0.043 -0.005 23.1 45.5 -9.8 1.0
F14 -5.339 -0.580 -2.699 0.018 0.004 -0.009 -11.9 -3.1 -4.5 0.1
C15 -3.709 -1.820 -1.575 -0.004 -0.028 -0.033 23.1 21.9 7.5 0.5
C16 -2.405 -1.816 -1.027 0.005 0.027 0.011 -20.5 -64.4 14.8 0.8
C17 2.738 0.883 0.473 -0.017 -0.012 0.007 27.2 9.4 -23.2 0.4
C18 3.480 1.178 1.574 -0.022 -0.007 -0.023 8.9 3.0 39.7 0.6
H19 1.103 0.827 3.943 0.023 -0.001 -0.006 -7.1 -1.8 15.3 0.1
H20 -0.218 0.308 1.969 0.035 -0.017 0.046 -24.6 -4.0 -3.7 0.5
H21 1.931 -1.167 -1.318 -0.009 0.031 -0.006 -0.9 -4.5 -7.4 0.0
H22 0.880 -0.325 -2.588 -0.014 0.035 -0.016 1.6 0.6 -1.2 0.0
H23 0.002 -1.568 0.138 0.008 0.012 0.009 -1.2 4.1 -10.5 0.0
H24 -1.326 1.209 -1.964 -0.013 -0.012 -0.011 -1.1 -2.6 0.8 0.0
H25 -3.635 1.288 -2.873 0.000 -0.037 0.003 -11.7 33.3 -18.0 0.6
H26 -4.381 -2.618 -1.457 0.012 -0.001 -0.027 -13.5 -21.7 3.3 0.1
H27 -2.097 -2.754 -0.487 -0.020 -0.021 0.032 -3.5 26.5 -12.9 0.4
H28 3.234 0.922 -0.507 0.019 0.001 0.005 -10.2 -2.0 10.1 0.1
H29 4.525 1.445 1.524 -0.024 0.015 0.013 0.8 -1.4 -6.5 0.1

Sum of the work: 13.3 kcal/mol. Energy above the relaxed shape: 13.3 kcal/mol

# C/N=C(/CCCl)c1cccs1

atom x y z dx dy dz Fx Fy Fz work
C1 1.615 0.298 -1.721 -0.067 0.016 0.010 60.6 -9.3 -10.7 2.2
N2 0.247 0.550 -1.510 -0.026 -0.013 0.020 -47.6 -7.3 16.2 -0.8
C3 -0.405 0.102 -0.478 -0.079 -0.109 -0.018 77.7 37.6 -4.3 5.1
C4 -1.835 0.488 -0.318 -0.028 0.002 0.035 11.6 -48.6 -49.0 1.1
C5 -2.386 1.182 -1.536 -0.013 0.062 0.067 -29.5 -87.5 -26.2 3.4
Cl6 -4.138 1.434 -1.437 -0.010 0.035 -0.044 -14.0 3.5 9.9 0.1
C7 0.322 -0.508 0.721 0.035 -0.066 0.004 -19.5 21.2 -7.6 1.1
C8 1.491 -0.171 1.402 0.004 0.000 0.073 20.9 11.8 -42.7 1.5
C9 1.736 -1.013 2.550 0.018 -0.044 0.071 -8.0 50.9 -55.6 3.2
C10 0.710 -1.842 2.727 0.016 0.000 0.007 -30.8 -42.5 37.9 0.1
S11 -0.584 -1.669 1.599 -0.027 0.012 0.028 21.2 -9.9 11.6 0.2
H12 1.815 0.085 -2.820 -0.024 -0.009 -0.029 -7.4 13.8 29.1 0.4
H13 2.267 1.196 -1.399 -0.002 0.033 0.069 -24.6 -28.8 -14.3 0.9
H14 2.013 -0.599 -1.181 -0.037 -0.032 -0.028 -6.8 15.2 -4.1 0.1
H15 -2.296 -0.476 -0.095 0.039 -0.026 0.051 -19.8 4.7 -5.6 0.6
H16 -1.936 1.055 0.515 0.053 -0.072 0.003 -7.2 42.0 61.7 1.6
H17 -2.307 0.495 -2.421 -0.057 0.015 0.048 7.4 17.9 19.4 -0.4
H18 -2.000 2.089 -1.797 -0.084 0.009 0.013 32.7 51.5 -6.0 1.2
H19 2.263 0.576 0.969 0.097 -0.015 -0.011 -36.1 -30.9 22.5 1.6
H20 2.629 -0.810 3.059 0.027 0.093 -0.035 19.3 -11.5 27.0 0.7
H21 0.601 -2.568 3.536 -0.012 0.004 0.029 -0.1 6.4 -9.1 0.1

Sum of the work: 23.9 kcal/mol. Energy above the relaxed shape: 24.2 kcal/mol

# C=C[C@@H](OC/C=C/[S@](C)=O)C(=O)O

atom x y z dx dy dz Fx Fy Fz work
C1 2.280 -0.237 1.959 0.003 -0.006 0.022 -3.6 65.6 -58.9 0.9
C2 1.726 -1.100 1.134 0.024 0.017 0.006 -19.3 -36.9 -12.9 0.6
C3 1.186 -0.778 -0.256 -0.010 -0.001 -0.012 3.2 1.7 23.3 0.2
O4 1.442 0.574 -0.511 0.008 0.006 0.019 -20.2 -4.3 -15.3 0.2
C5 0.572 1.086 -1.536 -0.034 0.007 0.021 39.6 -10.0 -29.3 1.0
C6 -0.773 1.449 -1.046 -0.009 0.008 0.030 12.2 0.8 -98.9 1.5
C7 -1.130 1.423 0.169 -0.002 -0.013 -0.034 -21.2 -1.7 102.6 1.7
S8 -2.782 1.952 0.602 -0.013 0.004 -0.032 37.2 -9.1 65.9 1.3
C9 -3.265 0.378 1.396 -0.001 0.001 0.037 -2.7 8.2 -47.1 0.9
O10 -3.512 2.073 -0.619 0.018 -0.025 0.008 -37.5 4.5 -59.1 0.6
C11 1.844 -1.692 -1.285 -0.005 -0.014 0.006 24.1 41.5 -34.3 0.5
O12 2.514 -1.318 -2.239 0.012 -0.009 -0.015 -22.2 -13.0 31.0 0.3
O13 1.578 -2.951 -1.021 0.006 0.023 0.016 -7.2 -24.8 6.1 0.3
H14 2.421 0.843 1.601 0.003 0.048 -0.029 -4.0 -40.3 19.1 1.3
H15 2.647 -0.555 2.862 0.028 -0.029 -0.055 17.1 -10.5 47.5 0.9
H16 1.585 -2.156 1.440 0.013 -0.009 0.011 4.0 17.2 -5.6 0.1
H17 0.097 -1.028 -0.251 -0.024 -0.024 0.029 12.9 6.3 -2.9 0.3
H18 0.554 0.353 -2.416 0.015 -0.018 -0.027 -5.4 19.8 26.9 0.6
H19 1.117 1.969 -1.937 0.006 0.004 0.005 -11.4 -9.0 6.0 0.0
H20 -1.504 1.730 -1.815 0.000 0.006 0.004 4.4 -1.1 5.8 0.0
H21 -0.436 1.182 0.987 0.021 -0.013 -0.032 -9.5 1.9 -5.7 0.0
H22 -4.280 0.461 1.703 0.008 -0.034 -0.001 -16.9 6.1 9.1 0.2
H23 -3.223 -0.360 0.588 -0.018 0.027 0.000 4.2 -1.4 6.6 0.1
H24 -2.619 0.171 2.197 -0.010 0.027 -0.001 19.3 -8.2 23.3 0.2
H25 1.990 -3.480 -1.711 -0.017 0.008 0.018 2.9 -3.1 -3.2 0.1

Sum of the work: 13.6 kcal/mol. Energy above the relaxed shape: 13.4 kcal/mol